Enthalpies of isomers (calculated, isolated molecules, 298.15 K, from a machine-learned potential, ±0.2 kcal/mol)

C11H12ClNO:

isomer,ΔH relative to the lowest isomer listed (kcal/mol)
CC(=O)C/C=N/Cc1ccc(Cl)cc1,0.0
CC(=O)C/C=N\Cc1ccc(Cl)cc1,3.0

C9H11N:

isomer,ΔH relative to the lowest isomer listed (kcal/mol)
C/N=C/c1ccc(C)cc1,0.0
C/N=C\c1ccc(C)cc1,6.0

C17H22O:

isomer,ΔH relative to the lowest isomer listed (kcal/mol)
COc1ccc([C@@H]2CCC=C[C@H]2C2CCC2)cc1,0.0
COc1ccc([C@@H]2CCC=C[C@@H]2C2CCC2)cc1,1.4